Computed reaction thermochemistry (gas phase, 298.15 K, ±0.02 eV)

reaction: ΔH (eV); Gibbs energy of reaction (eV)
O=C(CCO)NO + O (water) → NO (hydroxylamine) + O=C(O)CCO: 0.105; 0.042
CCCC(=O)Br + Cl (hydrogen chloride) → CCCC(=O)Cl + Br (hydrogen bromide): 0.045; 0.046